## Calculated reaction enthalpies from bond strengths (gas phase, 298.15 K, bond dissociation enthalpies in kJ/mol, from a machine-learned potential, ±2 kJ/mol)

COC(CCC(=O)O)OC + C -> CCCC(=O)O + COCOC
Broken: C-C in COC(CCC(=O)O)OC 372, C-H in C 438
Formed: C-C in CCCC(=O)O 376, C-H in COCOC 406
ΔH = 810 - 782 = 28 kJ/mol